Conformers, computed (gas phase, atoms numbered as in the SMILES, hydrogens last, ±0.4 kJ/mol)

O=C(O[C@@H]1CCC[C@@H]2C[C@@H]3CCCN[C@H]3N[C@H]21)C1CCC1

{"conformer": "1", "shape": "O1-C2-O3-C4 11°; C2-O3-C4-C5 -146°; O1-C2-C18-C19 177°; O3 on C4 equatorial; C9 on C8 equatorial; N16 on C17 equatorial; C7 on C8 equatorial; C11 on C10 equatorial; N14 on C15 equatorial; C4 on C17 equatorial; C9 on C10 equatorial; N16 on C15 equatorial", "delta_e_kj_per_mol": 0.0}
{"conformer": "2", "shape": "O1-C2-O3-C4 7°; C2-O3-C4-C5 -145°; O1-C2-C18-C19 2°; O3 on C4 equatorial; C9 on C8 equatorial; N16 on C17 equatorial; C7 on C8 equatorial; C11 on C10 equatorial; N14 on C15 equatorial; C4 on C17 equatorial; C9 on C10 equatorial; N16 on C15 equatorial", "delta_e_kj_per_mol": 0.0}
{"conformer": "3", "shape": "O1-C2-O3-C4 3°; C2-O3-C4-C5 -168°; O1-C2-C18-C19 9°", "delta_e_kj_per_mol": 4.3}
{"conformer": "4", "shape": "O1-C2-O3-C4 1°; C2-O3-C4-C5 -82°; O1-C2-C18-C19 -48°", "delta_e_kj_per_mol": 9.1}
{"conformer": "5", "shape": "O1-C2-O3-C4 -11°; C2-O3-C4-C5 73°; O1-C2-C18-C19 -111°; O3 on C4 equatorial; C9 on C8 equatorial; N16 on C17 equatorial; C7 on C8 equatorial; C11 on C10 equatorial; N14 on C15 equatorial; C4 on C17 equatorial; C9 on C10 equatorial; N16 on C15 equatorial", "delta_e_kj_per_mol": 13.7}

O=C(O[C@@H]1CCC[C@@H]2CCCC[C@@H]21)c1ccc[nH]1

{"conformer": "1", "shape": "O1-C2-O3-C4 3°; C2-O3-C4-C5 -154°; O1-C2-C14-C15 -178°; O3 on C4 equatorial; C9 on C8 equatorial; C12 on C13 axial; C7 on C8 axial; C4 on C13 equatorial", "delta_e_kj_per_mol": 0.0}
{"conformer": "2", "shape": "O1-C2-O3-C4 3°; C2-O3-C4-C5 -157°; O1-C2-C14-C15 -1°; O3 on C4 equatorial; C9 on C8 equatorial; C12 on C13 axial; C7 on C8 axial; C4 on C13 equatorial", "delta_e_kj_per_mol": 4.8}
{"conformer": "3", "shape": "O1-C2-O3-C4 3°; C2-O3-C4-C5 -154°; O1-C2-C14-C15 -178°", "delta_e_kj_per_mol": 24.1}
{"conformer": "4", "shape": "O1-C2-O3-C4 -1°; C2-O3-C4-C5 -82°; O1-C2-C14-C15 179°", "delta_e_kj_per_mol": 24.7}
{"conformer": "5", "shape": "O1-C2-O3-C4 2°; C2-O3-C4-C5 44°; O1-C2-C14-C15 -1°; O3 on C4 equatorial; C9 on C8 equatorial; C12 on C13 axial; C7 on C8 axial; C4 on C13 equatorial", "delta_e_kj_per_mol": 25.2}

O=C(O[C@@H]1CCC[C@@H]2CCCC[C@H]21)c1ccc[nH]1

{"conformer": "1", "shape": "O1-C2-O3-C4 -1°; C2-O3-C4-C5 -84°; O1-C2-C14-C15 180°; O3 on C4 equatorial; C9 on C8 equatorial; C12 on C13 equatorial; C7 on C8 equatorial; C4 on C13 equatorial", "delta_e_kj_per_mol": 0.0}
{"conformer": "2", "shape": "O1-C2-O3-C4 0°; C2-O3-C4-C5 -133°; O1-C2-C14-C15 179°; O3 on C4 equatorial; C9 on C8 equatorial; C12 on C13 equatorial; C7 on C8 equatorial; C4 on C13 equatorial", "delta_e_kj_per_mol": 1.7}
{"conformer": "3", "shape": "O1-C2-O3-C4 0°; C2-O3-C4-C5 -112°; O1-C2-C14-C15 0°; O3 on C4 equatorial; C9 on C8 equatorial; C12 on C13 equatorial; C7 on C8 equatorial; C4 on C13 equatorial", "delta_e_kj_per_mol": 6.9}
{"conformer": "4", "shape": "O1-C2-O3-C4 -1°; C2-O3-C4-C5 67°; O1-C2-C14-C15 179°; O3 on C4 equatorial; C9 on C8 equatorial; C12 on C13 equatorial; C7 on C8 equatorial; C4 on C13 equatorial", "delta_e_kj_per_mol": 10.2}
{"conformer": "5", "shape": "O1-C2-O3-C4 0°; C2-O3-C4-C5 -81°; O1-C2-C14-C15 -180°", "delta_e_kj_per_mol": 25.2}